Distorted molecules: calculated forces (eV/Å, ±0.009) and positions (Å); atoms in the order of the SMILES, hydrogens last

C=C[C@@H](Cl)C[C@@H](C=C)c1ccc(F)cc1

Energy above the relaxed shape: 4.693 eV

atom Fx Fy Fz x y z
C1 -1.369 7.878 -4.211 -3.515 1.382 -0.406
C2 -1.375 0.029 0.795 -2.467 1.485 -1.222
C3 1.802 4.979 -3.095 -1.418 0.454 -1.175
Cl4 0.536 -0.343 -0.416 -1.460 -0.325 -2.778
C5 0.134 1.327 1.058 -0.085 1.212 -0.882
C6 4.912 -3.183 -3.150 1.017 0.277 -0.691
C7 -1.301 5.419 0.137 2.508 0.841 -0.424
C8 -3.591 -6.064 -1.071 2.715 2.293 -0.234
C9 1.132 -2.596 -4.745 0.700 -0.819 0.295
C10 1.367 10.000 -0.645 0.972 -0.669 1.593
C11 -2.338 -6.778 6.634 0.589 -1.483 2.472
C12 0.670 2.976 6.806 0.177 -2.790 2.008
F13 -0.089 -0.129 -0.910 -0.099 -3.654 3.024
C14 -0.470 -4.192 -3.379 0.144 -3.082 0.759
C15 0.259 3.270 -2.993 0.440 -2.163 -0.178
H16 1.859 -2.832 -0.076 -4.275 2.363 -0.403
H17 -0.778 -4.287 4.256 -3.675 0.786 0.329
H18 0.357 -0.925 0.223 -2.415 2.369 -1.882
H19 -0.948 -2.963 2.976 -1.516 -0.280 -0.520
H20 -1.098 -0.701 -0.744 -0.071 1.794 0.096
H21 -0.450 -0.455 -0.490 0.194 2.014 -1.575
H22 -1.010 1.556 2.455 1.263 -0.338 -1.758
H23 -0.905 -0.073 0.325 3.418 0.228 -0.526
H24 2.280 1.089 0.356 3.646 2.614 0.030
H25 0.703 -0.236 0.204 1.837 2.953 -0.276
H26 -0.286 -3.527 -0.938 1.212 0.533 1.944
H27 0.254 -0.099 -1.992 0.570 -1.338 3.611
H28 -0.231 -0.044 0.010 -0.021 -4.110 0.462
H29 -0.028 0.906 2.621 0.424 -2.449 -1.327

CP(C)(=O)/C=C\CC=O

Energy above the relaxed shape: 1.057 eV

atom Fx Fy Fz x y z
C1 2.443 1.905 0.658 -1.794 0.806 0.921
P2 -2.920 -2.799 -3.937 -0.327 -0.299 0.917
C3 -0.066 2.737 2.688 -0.006 -0.682 2.571
O4 0.936 2.492 1.495 -0.675 -1.588 0.120
C5 -2.108 0.703 5.648 1.027 0.627 0.182
C6 3.225 1.187 -4.602 1.572 0.451 -0.944
C7 -2.444 -1.851 0.973 1.139 -0.438 -2.014
C8 3.745 -4.168 -1.319 -0.255 -0.069 -2.624
O9 -2.717 3.630 1.323 -0.916 0.826 -2.329
H10 -0.502 -0.320 -0.622 -1.973 1.084 -0.098
H11 -0.816 -0.389 0.212 -2.586 0.326 1.436
H12 -0.309 -1.282 -0.183 -1.545 1.809 1.403
H13 1.481 -1.368 0.155 0.828 -1.297 2.609
H14 -0.449 -1.293 -0.746 0.291 0.279 3.139
H15 0.128 0.079 -0.609 -0.840 -1.123 3.133
H16 0.287 0.142 -0.370 1.380 1.368 0.899
H17 -0.646 -0.544 0.610 2.397 1.139 -1.264
H18 1.015 0.187 -1.065 1.819 -0.597 -2.799
H19 -0.159 0.753 -0.493 0.974 -1.457 -1.563
H20 -0.122 0.201 0.183 -0.526 -0.792 -3.431

C=C/C=C/C=C/C=C/[C@@H]1CO1

Energy above the relaxed shape: 3.373 eV

atom Fx Fy Fz x y z
C1 3.305 0.398 3.137 5.593 -0.821 0.520
C2 -5.338 0.544 2.890 4.598 -0.483 -0.212
C3 -2.455 -0.305 -8.040 3.279 -0.261 0.530
C4 0.710 0.674 6.267 2.107 -0.184 -0.355
C5 7.149 -1.369 5.279 0.713 -0.008 0.237
C6 0.108 -1.028 -2.126 -0.405 0.227 -0.336
C7 -2.427 2.025 1.608 -1.603 0.117 0.307
C8 -3.256 1.237 -5.143 -2.726 0.362 -0.334
C9 3.745 -0.592 3.983 -4.130 0.594 0.201
C10 -2.789 -1.469 -1.674 -5.285 0.156 -0.449
O11 0.807 2.449 -1.409 -5.047 1.514 -0.282
H12 -0.837 -0.224 -1.415 5.700 -0.773 1.643
H13 1.933 -0.771 -0.787 6.518 -0.779 0.054
H14 0.174 0.276 -1.750 4.565 -0.501 -1.247
H15 -0.043 -0.090 2.615 3.154 -0.434 1.526
H16 0.422 0.101 -2.497 2.221 -0.149 -1.370
H17 -0.940 0.418 -3.491 0.849 -0.139 1.493
H18 -0.315 0.346 -1.524 -0.369 0.217 -1.383
H19 0.045 -0.737 0.796 -1.615 0.325 1.357
H20 0.203 -0.584 3.483 -2.720 0.502 -1.594
H21 -0.221 -0.380 -0.591 -4.087 0.636 1.310
H22 0.387 -0.913 0.038 -6.227 -0.065 0.044
H23 -0.366 -0.004 0.351 -5.135 -0.205 -1.475

S/C=C\C=N\c1ccc(Cl)cc1

Energy above the relaxed shape: 0.207 eV

atom Fx Fy Fz x y z
S1 0.039 -0.260 0.546 -2.162 -1.212 3.098
C2 -0.545 -0.215 -0.207 -3.178 -0.187 2.185
C3 0.563 0.584 -0.196 -2.928 0.410 1.010
C4 -1.170 0.253 -0.678 -1.673 0.448 0.293
N5 0.239 -0.472 0.677 -0.648 -0.238 0.590
C6 0.929 -0.651 -0.269 0.486 -0.097 -0.191
C7 0.860 1.594 -0.277 0.957 1.114 -0.650
C8 -2.646 0.605 0.788 2.191 1.222 -1.370
C9 2.101 -0.093 -0.944 2.824 0.070 -1.672
Cl10 -0.518 -0.124 0.314 4.316 0.173 -2.624
C11 -0.767 -1.035 0.395 2.416 -1.156 -1.218
C12 0.599 -0.294 -0.360 1.245 -1.243 -0.463
H13 0.175 0.038 -0.131 -1.128 -1.138 2.247
H14 0.016 -0.039 0.317 -4.186 -0.087 2.559
H15 -0.250 0.060 -0.095 -3.706 1.017 0.584
H16 0.058 0.083 0.126 -1.681 1.046 -0.626
H17 0.386 -0.560 -0.240 0.412 2.036 -0.380
H18 0.207 0.184 0.037 2.510 2.174 -1.746
H19 -0.123 0.182 0.106 2.984 -2.046 -1.470
H20 -0.151 0.160 0.092 0.936 -2.219 -0.114

C=C[C@@H](O/C=C\C(F)(F)F)c1ccc(N)cc1

Energy above the relaxed shape: 7.060 eV

atom Fx Fy Fz x y z
C1 3.192 -2.912 4.397 1.833 0.113 2.873
C2 -1.750 0.667 -1.077 0.639 -0.279 2.596
C3 -2.052 -1.728 1.222 -0.058 0.421 1.444
O4 1.860 -4.562 5.402 0.676 1.519 0.852
C5 1.658 5.421 -5.320 0.010 2.060 -0.036
C6 -1.646 -0.236 0.237 0.642 2.983 -0.829
C7 -2.282 -2.561 -6.143 2.089 3.404 -0.624
F8 -0.032 6.929 5.124 2.255 4.570 -0.317
F9 0.394 -2.639 -1.042 2.591 3.617 -1.942
F10 0.961 -1.354 0.837 2.867 2.626 0.031
C11 -2.997 -2.504 -4.117 -0.539 -0.631 0.471
C12 3.488 7.585 6.807 0.303 -1.499 -0.418
C13 -5.708 -0.794 -0.274 -0.049 -2.393 -1.282
C14 0.949 3.313 2.698 -1.474 -2.635 -1.477
N15 -12.911 3.799 12.696 -1.800 -3.491 -2.443
C16 12.666 -0.170 -0.083 -2.516 -1.803 -0.682
C17 3.647 -1.131 1.589 -2.027 -0.791 0.128
H18 0.778 1.027 -0.908 2.379 0.868 2.416
H19 -0.820 1.891 -1.940 2.346 -0.520 3.753
H20 0.216 0.427 -1.078 0.100 -0.990 3.254
H21 0.449 0.313 -0.708 -0.988 0.802 1.937
H22 -2.745 -0.906 -0.156 -0.980 1.907 -0.206
H23 1.625 -0.515 1.102 -0.032 3.500 -1.590
H24 -2.558 -1.769 -0.988 1.447 -1.084 -0.226
H25 2.432 -1.994 -2.638 0.669 -2.664 -1.914
H26 13.003 -4.661 -13.040 -1.250 -3.678 -2.991
H27 -1.512 -0.321 -0.825 -2.732 -3.438 -2.709
H28 -9.304 -1.800 -2.220 -3.341 -2.056 -0.985
H29 -1.000 1.190 0.443 -2.690 -0.379 0.831

C[S@@](=O)[C@H](CN)CCCO

Energy above the relaxed shape: 5.829 eV

atom Fx Fy Fz x y z
C1 -9.504 -11.507 0.272 1.879 1.482 0.749
S2 2.111 3.541 3.017 0.602 1.548 -0.698
O3 2.393 -1.718 -4.249 1.331 0.975 -1.768
C4 -6.271 -2.159 2.718 -0.570 0.454 -0.296
C5 -1.598 0.059 -4.187 -1.707 1.264 0.672
N6 1.795 -5.958 -2.518 -1.274 1.799 1.894
C7 9.865 3.547 0.956 -0.389 -0.888 0.432
C8 2.732 -0.040 0.982 0.676 -1.786 -0.262
C9 -4.915 -0.282 0.763 0.311 -2.375 -1.615
O10 4.324 2.212 1.145 -0.205 -1.437 -2.620
H11 -0.911 0.994 1.663 1.281 1.559 1.598
H12 8.426 7.180 -1.405 2.551 2.073 0.669
H13 0.128 3.320 -1.025 2.130 0.275 0.906
H14 1.123 0.815 1.351 -1.152 0.196 -1.269
H15 1.078 -1.432 1.242 -2.224 2.064 -0.038
H16 1.503 1.205 -0.152 -2.539 0.481 0.852
H17 -3.664 -1.638 4.058 -1.928 1.614 2.508
H18 2.066 7.020 -0.134 -1.067 2.653 2.075
H19 -5.289 -2.721 1.202 -1.189 -1.401 0.582
H20 -2.876 -0.616 -2.941 0.320 -0.644 1.560
H21 -0.323 1.753 -1.463 0.899 -2.702 0.457
H22 -2.244 -1.642 0.037 1.698 -1.145 -0.330
H23 0.515 -0.227 -0.236 1.022 -3.068 -2.014
H24 2.523 0.742 -0.827 -0.727 -2.964 -1.345
H25 -2.984 -2.452 -0.271 0.580 -0.665 -2.607